Enthalpies of isomers, calculated (isolated molecules, 298.15 K)

C11H15F3O2 (±0.7 kcal/mol)

isomer,enthalpy above the lowest of these (kcal/mol)
C=C[C@]12CC[C@H]1OC[C@@](CO)(C(F)(F)F)C2,10.2
C=C[C@H](OC/C=C/OC(F)(F)F)C1CCC1,31.8
C=C[C@H](CC(C)=O)C[C@@H](C=C)OC(F)(F)F,0.0

C9H16N2O3 (±0.2 kcal/mol)

isomer,enthalpy above the lowest of these (kcal/mol)
N[C@H]1C[C@H]2C[C@@H](N)O[C@@H]2C[C@H]1C(=O)O,1.3
N[C@H]1C[C@H]2C[C@H](N)[C@H](C(=O)O)C[C@H]2O1,0.0
N[C@H]1C[C@H]2C[C@H](N)[C@H](C(=O)O)C[C@@H]2O1,2.1
N[C@H]1C[C@H]2C[C@H](N)[C@@H](C(=O)O)C[C@@H]2O1,3.7

C10H11NO2 (±0.2 kcal/mol)

isomer,enthalpy above the lowest of these (kcal/mol)
N[C@H]1C[C@H](c2ccccc2)C(=O)O1,0.4
N[C@H]1C[C@@H](c2ccccc2)C(=O)O1,0.0